Calculated bond strengths (gas phase, 298.15 K, ±0.02 eV):

CC(C)C(C)N=[N+]=[N-]

bond,radicals formed,bond dissociation enthalpy (eV)
C-C,[CH3] + C[CH]C(C)N=[N+]=[N-],3.831
C-C,C[CH]C + C[CH]N=[N+]=[N-],3.429
C-C,CC(C)[CH]N=[N+]=[N-] + [CH3],3.561
C-N,C[CH]C(C)C + [N]=[N+]=[N-],3.174
C-H,[CH2]C(C)C(C)N=[N+]=[N-] + [H],4.415
C-H,C[C](C)C(C)N=[N+]=[N-] + [H],4.240
C-H,C[C](N=[N+]=[N-])C(C)C + [H],3.909
C-H,[CH2]C(N=[N+]=[N-])C(C)C + [H],4.434

CC(C)CCN=[N+]=[N-]

bond,radicals formed,bond dissociation enthalpy (eV)
C-C,[CH3] + C[CH]CCN=[N+]=[N-],3.829
C-C,C[CH]C + [CH2]CN=[N+]=[N-],3.847
C-C,[CH2]C(C)C + [CH2]N=[N+]=[N-],3.536
C-N,[CH2]CC(C)C + [N]=[N+]=[N-],3.151
C-H,[CH2]C(C)CCN=[N+]=[N-] + [H],4.416
C-H,C[C](C)CCN=[N+]=[N-] + [H],4.187
C-H,CC(C)[CH]CN=[N+]=[N-] + [H],4.319
C-H,CC(C)C[CH]N=[N+]=[N-] + [H],3.899

CC(C)N=[N+]=[N-]

bond,radicals formed,bond dissociation enthalpy (eV)
C-C,[CH3] + C[CH]N=[N+]=[N-],3.536
C-N,C[CH]C + [N]=[N+]=[N-],3.167
C-H,[CH2]C(C)N=[N+]=[N-] + [H],4.462
C-H,C[C](C)N=[N+]=[N-] + [H],3.904

CC(CCO)N=[N+]=[N-]

bond,radicals formed,bond dissociation enthalpy (eV)
C-C,[CH3] + [N-]=[N+]=N[CH]CCO,3.596
C-C,C[CH]N=[N+]=[N-] + [CH2]CO,3.562
C-C,[CH2]C(C)N=[N+]=[N-] + [CH2]O,3.841
C-O,[CH2]CC(C)N=[N+]=[N-] + [OH],4.122
C-N,C[CH]CCO + [N]=[N+]=[N-],3.208
C-H,[CH2]C(CCO)N=[N+]=[N-] + [H],4.476
C-H,C[C](CCO)N=[N+]=[N-] + [H],3.918
C-H,CC([CH]CO)N=[N+]=[N-] + [H],4.361
C-H,CC(C[CH]O)N=[N+]=[N-] + [H],4.063
O-H,CC(CC[O])N=[N+]=[N-] + [H],4.562

CC(F)N=[N+]=[N-]

bond,radicals formed,bond dissociation enthalpy (eV)
C-C,[CH3] + [N-]=[N+]=N[CH]F,3.872
C-F,C[CH]N=[N+]=[N-] + [F],4.702
C-N,C[CH]F + [N]=[N+]=[N-],3.320
C-H,[CH2]C(F)N=[N+]=[N-] + [H],4.523
C-H,C[C](F)N=[N+]=[N-] + [H],4.104

CC(N=[N+]=[N-])B(O)O

bond,radicals formed,bond dissociation enthalpy (eV)
C-C,[CH3] + [N-]=[N+]=N[CH]B(O)O,3.249
C-N,C[CH]B(O)O + [N]=[N+]=[N-],2.923
C-B,C[CH]N=[N+]=[N-] + O[B]O,4.061
B-O,CC([B]O)N=[N+]=[N-] + [OH],6.550
C-H,[CH2]C(N=[N+]=[N-])B(O)O + [H],4.390
C-H,C[C](N=[N+]=[N-])B(O)O + [H],3.545
O-H,CC(N=[N+]=[N-])B([O])O + [H],5.030

CC(N=[N+]=[N-])C(F)(F)F

bond,radicals formed,bond dissociation enthalpy (eV)
C-C,[CH3] + [N-]=[N+]=N[CH]C(F)(F)F,3.683
C-N,C[CH]C(F)(F)F + [N]=[N+]=[N-],3.071
C-C,C[CH]N=[N+]=[N-] + F[C](F)F,3.843
C-F,CC(N=[N+]=[N-])[C](F)F + [F],5.497
C-H,[CH2]C(N=[N+]=[N-])C(F)(F)F + [H],4.503
C-H,C[C](N=[N+]=[N-])C(F)(F)F + [H],4.005

CC(N=[N+]=[N-])C1CC1

bond,radicals formed,bond dissociation enthalpy (eV)
C-C,[CH3] + [N-]=[N+]=N[CH]C1CC1,3.515
C-N,C[CH]C1CC1 + [N]=[N+]=[N-],3.116
C-C,C[CH]N=[N+]=[N-] + [CH]1CC1,3.932
C-H,[CH2]C(N=[N+]=[N-])C1CC1 + [H],4.466
C-H,C[C](N=[N+]=[N-])C1CC1 + [H],3.901
C-H,CC(N=[N+]=[N-])[C]1CC1 + [H],4.660
C-H,CC(N=[N+]=[N-])C1[CH]C1 + [H],4.738